## Vibrations (computed, isolated molecules, harmonic)

### CC(C)C[C@@H](Br)c1ccc(N)cc1, C11H16BrN

Vibrational wavenumbers, cm⁻¹: 30, 43, 55, 93, 121, 164, 181, 232, 240, 252, 286, 291, 352, 383, 404, 414, 424, 477, 522, 544, 613, 648, 681, 747, 758, 827, 836, 842, 852, 913, 932, 952, 971, 971, 978, 1032, 1061, 1088, 1135, 1149, 1152, 1198, 1202, 1205, 1236, 1254, 1309, 1318, 1330, 1356, 1372, 1385, 1394, 1407, 1422, 1475, 1486, 1495, 1502, 1511, 1518, 1560, 1634, 1656, 1674, 3025, 3027, 3031, 3039, 3080, 3098, 3103, 3108, 3111, 3122, 3167, 3171, 3184, 3189, 3570, 3674
Zero-point energy: 156.2 kcal/mol
Entropy at 298.15 K (vibrations below 60 cm^-1 counted as 60): 498.1 J/(mol K)
Rotational constants (GHz): 0.630, 0.397, 0.284

### CC(C)C[C@@H](Br)c1ccncc1, C10H14BrN

Vibrational wavenumbers, cm⁻¹: 32, 50, 63, 103, 126, 190, 225, 233, 255, 260, 306, 382, 396, 421, 479, 543, 568, 673, 699, 763, 798, 835, 845, 882, 916, 933, 971, 979, 980, 1004, 1008, 1060, 1090, 1102, 1140, 1151, 1203, 1206, 1232, 1241, 1252, 1275, 1322, 1349, 1373, 1387, 1396, 1408, 1424, 1447, 1486, 1495, 1502, 1512, 1518, 1531, 1612, 1646, 3026, 3028, 3031, 3040, 3084, 3100, 3105, 3110, 3114, 3125, 3171, 3176, 3190, 3198
Zero-point energy: 138.4 kcal/mol
Entropy at 298.15 K (vibrations below 60 cm^-1 counted as 60): 470.8 J/(mol K)
Rotational constants (GHz): 0.638, 0.571, 0.361

### CC(C)C[C@@H]([SiH3])Br, C5H13BrSi

Vibrational wavenumbers, cm⁻¹: 40, 97, 118, 144, 171, 224, 238, 277, 283, 369, 422, 436, 510, 637, 672, 801, 841, 882, 932, 940, 958, 962, 967, 977, 1051, 1119, 1133, 1176, 1204, 1228, 1290, 1345, 1382, 1393, 1408, 1423, 1470, 1494, 1502, 1511, 1519, 2236, 2267, 2277, 2994, 3025, 3027, 3046, 3057, 3096, 3100, 3104, 3112, 3114
Zero-point energy: 104.4 kcal/mol
Entropy at 298.15 K (vibrations below 60 cm^-1 counted as 60): 421.0 J/(mol K)
Rotational constants (GHz): 1.689, 0.872, 0.663

### CC[C@@H](Br)C(F)F, C4H7BrF2

Vibrational wavenumbers, cm⁻¹: 82, 97, 167, 183, 224, 283, 323, 381, 542, 658, 717, 818, 879, 1001, 1056, 1087, 1101, 1150, 1192, 1229, 1307, 1326, 1386, 1406, 1423, 1426, 1490, 1508, 1515, 3043, 3051, 3098, 3110, 3120, 3124, 3131
Zero-point energy: 68.1 kcal/mol
Entropy at 298.15 K (vibrations below 60 cm^-1 counted as 60): 379.5 J/(mol K)
Rotational constants (GHz): 2.067, 1.248, 0.898

### CC[C@@H](Br)CC#N, C5H8BrN

Vibrational wavenumbers, cm⁻¹: 80, 97, 140, 196, 230, 243, 349, 370, 406, 504, 666, 815, 841, 935, 961, 1047, 1069, 1121, 1137, 1214, 1249, 1313, 1340, 1353, 1405, 1423, 1475, 1486, 1507, 1514, 2296, 3032, 3046, 3072, 3076, 3105, 3122, 3128, 3135
Zero-point energy: 76.5 kcal/mol
Entropy at 298.15 K (vibrations below 60 cm^-1 counted as 60): 384.7 J/(mol K)
Rotational constants (GHz): 2.623, 1.004, 0.753

### CC[C@@H](Br)CC1CC1, C7H13Br

Vibrational wavenumbers, cm⁻¹: 58, 74, 114, 130, 190, 229, 274, 332, 348, 431, 501, 558, 780, 790, 820, 840, 897, 917, 952, 996, 1047, 1050, 1059, 1076, 1114, 1139, 1145, 1158, 1204, 1225, 1238, 1267, 1291, 1329, 1363, 1398, 1420, 1434, 1470, 1477, 1485, 1505, 1514, 1520, 3008, 3022, 3043, 3064, 3069, 3094, 3117, 3133, 3139, 3146, 3179, 3227, 3241
Zero-point energy: 116.7 kcal/mol
Entropy at 298.15 K (vibrations below 60 cm^-1 counted as 60): 412.1 J/(mol K)
Rotational constants (GHz): 1.989, 0.804, 0.630